# Conformers, computed (gas phase, atoms numbered as in the SMILES, hydrogens last, ±0.1 kcal/mol)

## C=Cc1cccc(C(=O)N(NC(N)=O)c2ccns2)c1

{"conformer": "1", "shape": "C1-C2-C3-C4 160°; C6-C7-C8-O9 35°; C7-C8-N10-N11 6°; C8-N10-N11-C12 103°; N10-N11-C12-N13 -25°", "energy_above_the_lowest_kcal_per_mol": 0.00}
{"conformer": "2", "shape": "C1-C2-C3-C4 7°; C6-C7-C8-O9 -36°; C7-C8-N10-N11 -7°; C8-N10-N11-C12 -104°; N10-N11-C12-N13 26°", "energy_above_the_lowest_kcal_per_mol": 0.07}
{"conformer": "3", "shape": "C1-C2-C3-C4 10°; C6-C7-C8-O9 51°; C7-C8-N10-N11 17°; C8-N10-N11-C12 65°; N10-N11-C12-N13 20°", "energy_above_the_lowest_kcal_per_mol": 0.37}
{"conformer": "4", "shape": "C1-C2-C3-C4 176°; C6-C7-C8-O9 129°; C7-C8-N10-N11 -13°; C8-N10-N11-C12 113°; N10-N11-C12-N13 165°", "energy_above_the_lowest_kcal_per_mol": 1.11}
{"conformer": "5", "shape": "C1-C2-C3-C4 11°; C6-C7-C8-O9 58°; C7-C8-N10-N11 20°; C8-N10-N11-C12 61°; N10-N11-C12-N13 -171°", "energy_above_the_lowest_kcal_per_mol": 2.14}

## C=Cc1cccc([C@@H](CNC[C@H]2CCCS2)c2cnccn2)c1

{"conformer": "1", "shape": "C1-C2-C3-C4 4°; C6-C7-C8-C9 89°; C7-C8-C9-N10 56°; C8-C9-N10-C11 -171°; C9-N10-C11-C12 177°; hydrogen bond N10-H···N22 2.28 Å", "energy_above_the_lowest_kcal_per_mol": 0.00}
{"conformer": "2", "shape": "C1-C2-C3-C4 -9°; C6-C7-C8-C9 -34°; C7-C8-C9-N10 -58°; C8-C9-N10-C11 178°; C9-N10-C11-C12 -174°", "energy_above_the_lowest_kcal_per_mol": 0.30}
{"conformer": "3", "shape": "C1-C2-C3-C4 -17°; C6-C7-C8-C9 -80°; C7-C8-C9-N10 -62°; C8-C9-N10-C11 -68°; C9-N10-C11-C12 -179°", "energy_above_the_lowest_kcal_per_mol": 0.30}
{"conformer": "4", "shape": "C1-C2-C3-C4 3°; C6-C7-C8-C9 -74°; C7-C8-C9-N10 178°; C8-C9-N10-C11 49°; C9-N10-C11-C12 68°", "energy_above_the_lowest_kcal_per_mol": 0.78}
{"conformer": "5", "shape": "C1-C2-C3-C4 -2°; C6-C7-C8-C9 -25°; C7-C8-C9-N10 -179°; C8-C9-N10-C11 177°; C9-N10-C11-C12 178°", "energy_above_the_lowest_kcal_per_mol": 0.96}

## C=Cc1cccc(C(F)(F)F)c1NC(C)=O

{"conformer": "1", "shape": "C1-C2-C3-C4 -23°; C6-C7-C8-F9 118°; C7-C12-N13-C14 115°; C12-N13-C14-C15 -170°", "energy_above_the_lowest_kcal_per_mol": 0.00}
{"conformer": "2", "shape": "C1-C2-C3-C4 -26°; C6-C7-C8-F9 -3°; C7-C12-N13-C14 102°; C12-N13-C14-C15 7°", "energy_above_the_lowest_kcal_per_mol": 0.61}
{"conformer": "3", "shape": "C1-C2-C3-C4 34°; C6-C7-C8-F9 -162°; C7-C12-N13-C14 72°; C12-N13-C14-C15 -5°", "energy_above_the_lowest_kcal_per_mol": 4.45}

## C=Cc1cccc(C)c1SC

{"conformer": "1", "shape": "C1-C2-C3-C4 31°; C7-C9-S10-C11 -111°", "energy_above_the_lowest_kcal_per_mol": 0.00}
{"conformer": "2", "shape": "C1-C2-C3-C4 27°; C7-C9-S10-C11 88°", "energy_above_the_lowest_kcal_per_mol": 0.91}

## C=Cc1cccc(/C=C(\CCO)OB(O)[C@@]2(O)C[C@@H]2NC)c1F

{"conformer": "1", "shape": "C1-C2-C3-C4 -17°; C6-C7-C8-C9 44°; C8-C9-C10-C11 122°; C9-C10-C11-O12 177°; C10-C11-O12-H35 64°; hydrogen bond O17-H···N20 2.03 Å", "energy_above_the_lowest_kcal_per_mol": 0.00}
{"conformer": "2", "shape": "C1-C2-C3-C4 18°; C6-C7-C8-C9 -126°; C8-C9-C10-C11 127°; C9-C10-C11-O12 -72°; C10-C11-O12-H35 71°; hydrogen bond O12-H···O17 1.86 Å", "energy_above_the_lowest_kcal_per_mol": 0.19}
{"conformer": "3", "shape": "C1-C2-C3-C4 -178°; C6-C7-C8-C9 -51°; C8-C9-C10-C11 116°; C9-C10-C11-O12 -68°; C10-C11-O12-H35 171°", "energy_above_the_lowest_kcal_per_mol": 0.28}
{"conformer": "4", "shape": "C1-C2-C3-C4 17°; C6-C7-C8-C9 -43°; C8-C9-C10-C11 109°; C9-C10-C11-O12 174°; C10-C11-O12-H35 62°", "energy_above_the_lowest_kcal_per_mol": 1.74}

## C=Cc1cccc(/C=C/[C@@H]2CC[C@H]3OCCCC[C@@]23N)c1

{"conformer": "1", "shape": "C1-C2-C3-C4 180°; C6-C7-C8-C9 -13°; C8-C9-C10-C11 -132°; C18-C19-N20-H44 55°", "energy_above_the_lowest_kcal_per_mol": 0.00}
{"conformer": "2", "shape": "C1-C2-C3-C4 -10°; C6-C7-C8-C9 -7°; C8-C9-C10-C11 -134°; C18-C19-N20-H44 60°", "energy_above_the_lowest_kcal_per_mol": 0.43}
{"conformer": "3", "shape": "C1-C2-C3-C4 171°; C6-C7-C8-C9 6°; C8-C9-C10-C11 8°; C18-C19-N20-H44 69°", "energy_above_the_lowest_kcal_per_mol": 0.59}
{"conformer": "4", "shape": "C1-C2-C3-C4 171°; C6-C7-C8-C9 169°; C8-C9-C10-C11 3°; C18-C19-N20-H44 -178°", "energy_above_the_lowest_kcal_per_mol": 0.83}
{"conformer": "5", "shape": "C1-C2-C3-C4 -8°; C6-C7-C8-C9 -13°; C8-C9-C10-C11 9°; C18-C19-N20-H44 -52°", "energy_above_the_lowest_kcal_per_mol": 1.03}